**Bond dissociation enthalpies (computed, isolated molecules, 298.15 K, machine-learned potential, ±0.6 kcal/mol)**

**c1ccc(OC2CCNCCc3cccnc32)cc1**

| bond | radicals formed | bond dissociation enthalpy (kcal/mol) |
| --- | --- | --- |
| C-H | [c]1ccc(OC2CCNCCc3cccnc32)cc1 + hydrogen atom ([H]) | 113.5 |
| C-H | [c]1cnc2c(c1)CCNCCC2Oc1ccccc1 + hydrogen atom ([H]) | 113.3 |
| C-H | [c]1ccccc1OC1CCNCCc2cccnc21 + hydrogen atom ([H]) | 113.1 |
| C-H | [c]1cccc(OC2CCNCCc3cccnc32)c1 + hydrogen atom ([H]) | 112.4 |
| C-H | [c]1ccnc2c1CCNCCC2Oc1ccccc1 + hydrogen atom ([H]) | 112.0 |
| C-H | [c]1ccc2c(n1)C(Oc1ccccc1)CCNCC2 + hydrogen atom ([H]) | 107.5 |
| C-O | phenyl radical ([c]1ccccc1) + [O]C1CCNCCc2cccnc21 | 101.7 |
| C-H | [CH]1CNCCc2cccnc2C1Oc1ccccc1 + hydrogen atom ([H]) | 99.6 |
| C-H | [CH]1Cc2cccnc2C(Oc2ccccc2)CCN1 + hydrogen atom ([H]) | 94.4 |
| N-H | c1ccc(OC2CC[N]CCc3cccnc32)cc1 + hydrogen atom ([H]) | 94.3 |
| C-H | [CH]1CNCCC(Oc2ccccc2)c2ncccc21 + hydrogen atom ([H]) | 93.5 |
| C-H | c1ccc(O[C]2CCNCCc3cccnc32)cc1 + hydrogen atom ([H]) | 93.4 |
| C-H | [CH]1CC(Oc2ccccc2)c2ncccc2CCN1 + hydrogen atom ([H]) | 91.3 |
| C-O | phenoxy radical ([O]c1ccccc1) + [CH]1CCNCCc2cccnc21 | 65.2 |

**c1ccc(OCC2NCC3NCCC32)nc1**

| bond | radicals formed | bond dissociation enthalpy (kcal/mol) |
| --- | --- | --- |
| C-H | [c]1ccc(OCC2NCC3NCCC32)nc1 + hydrogen atom ([H]) | 115.8 |
| C-H | [c]1cccnc1OCC1NCC2NCCC21 + hydrogen atom ([H]) | 114.5 |
| C-H | [c]1ccnc(OCC2NCC3NCCC32)c1 + hydrogen atom ([H]) | 113.1 |
| C-H | [c]1cccc(OCC2NCC3NCCC32)n1 + hydrogen atom ([H]) | 109.5 |
| C-O | [c]1ccccn1 + [O]CC1NCC2NCCC12 | 104.1 |
| C-H | c1ccc(OCC2NCC3NCC[C]32)nc1 + hydrogen atom ([H]) | 100.8 |
| C-H | [CH]1CNC2CNC(COc3ccccn3)C12 + hydrogen atom ([H]) | 99.4 |
| C-H | [CH](Oc1ccccn1)C1NCC2NCCC12 + hydrogen atom ([H]) | 98.9 |
| N-H | c1ccc(OCC2[N]CC3NCCC23)nc1 + hydrogen atom ([H]) | 94.5 |
| C-H | c1ccc(OCC2NC[C]3NCCC32)nc1 + hydrogen atom ([H]) | 94.2 |
| N-H | c1ccc(OCC2NCC3[N]CCC32)nc1 + hydrogen atom ([H]) | 93.7 |
| C-H | [CH]1CC2C(CNC2COc2ccccn2)N1 + hydrogen atom ([H]) | 93.7 |
| C-H | [CH]1NC(COc2ccccn2)C2CCNC12 + hydrogen atom ([H]) | 93.1 |
| C-H | c1ccc(OC[C]2NCC3NCCC23)nc1 + hydrogen atom ([H]) | 90.7 |
| C-C | [CH2]Oc1ccccn1 + [CH]1NCC2NCCC12 | 82.3 |
| C-O | [O]c1ccccn1 + [CH2]C1NCC2NCCC12 | 76.4 |

**c1ccc(OCn2nnnc2Oc2cccc3oncc23)cc1**

| bond | radicals formed | bond dissociation enthalpy (kcal/mol) |
| --- | --- | --- |
| C-H | [c]1noc2cccc(Oc3nnnn3COc3ccccc3)c12 + hydrogen atom ([H]) | 116.9 |
| C-H | [c]1ccc(Oc2nnnn2COc2ccccc2)c2cnoc12 + hydrogen atom ([H]) | 116.5 |
| C-H | [c]1ccc2oncc2c1Oc1nnnn1COc1ccccc1 + hydrogen atom ([H]) | 115.9 |
| C-H | [c]1ccc(OCn2nnnc2Oc2cccc3oncc23)cc1 + hydrogen atom ([H]) | 114.1 |
| C-H | [c]1cc(Oc2nnnn2COc2ccccc2)c2cnoc2c1 + hydrogen atom ([H]) | 113.7 |
| C-H | [c]1cccc(OCn2nnnc2Oc2cccc3oncc23)c1 + hydrogen atom ([H]) | 113.3 |
| C-H | [c]1ccccc1OCn1nnnc1Oc1cccc2oncc12 + hydrogen atom ([H]) | 112.6 |
| C-O | phenyl radical ([c]1ccccc1) + [O]Cn1nnnc1Oc1cccc2oncc12 | 103.8 |
| C-H | [CH](Oc1ccccc1)n1nnnc1Oc1cccc2oncc12 + hydrogen atom ([H]) | 98.6 |
| C-N | [CH2]Oc1ccccc1 + c1cc(OC2=NN=N[N]2)c2cnoc2c1 | 89.9 |
| C-O | [c]1nnnn1COc1ccccc1 + [O]c1cccc2oncc12 | 87.0 |
| C-O | [O]c1nnnn1COc1ccccc1 + [c]1cccc2oncc12 | 82.7 |
| C-O | phenoxy radical ([O]c1ccccc1) + [CH2]n1nnnc1Oc1cccc2oncc12 | 64.4 |

**c1ccc(Oc2cccc3c2CC3)cc1**

| bond | radicals formed | bond dissociation enthalpy (kcal/mol) |
| --- | --- | --- |
| C-H | [c]1ccc2c(c1Oc1ccccc1)CC2 + hydrogen atom ([H]) | 114.2 |
| C-H | [c]1ccccc1Oc1cccc2c1CC2 + hydrogen atom ([H]) | 113.8 |
| C-H | [c]1ccc(Oc2ccccc2)c2c1CC2 + hydrogen atom ([H]) | 113.5 |
| C-H | [c]1ccc(Oc2cccc3c2CC3)cc1 + hydrogen atom ([H]) | 113.5 |
| C-H | [c]1cccc(Oc2cccc3c2CC3)c1 + hydrogen atom ([H]) | 112.5 |
| C-H | [c]1cc2c(c(Oc3ccccc3)c1)CC2 + hydrogen atom ([H]) | 112.3 |
| C-H | [CH]1Cc2c1cccc2Oc1ccccc1 + hydrogen atom ([H]) | 93.1 |
| C-H | [CH]1Cc2cccc(Oc3ccccc3)c21 + hydrogen atom ([H]) | 92.7 |
| C-O | phenoxy radical ([O]c1ccccc1) + [c]1cccc2c1CC2 | 81.7 |
| C-O | phenyl radical ([c]1ccccc1) + [O]c1cccc2c1CC2 | 81.1 |

**c1ccc(SCC2CN2)cc1**

| bond | radicals formed | bond dissociation enthalpy (kcal/mol) |
| --- | --- | --- |
| C-H | [c]1ccc(SCC2CN2)cc1 + hydrogen atom ([H]) | 112.9 |
| C-H | [c]1cccc(SCC2CN2)c1 + hydrogen atom ([H]) | 112.5 |
| C-H | [c]1ccccc1SCC1CN1 + hydrogen atom ([H]) | 112.5 |
| C-H | [CH]1NC1CSc1ccccc1 + hydrogen atom ([H]) | 105.8 |
| C-H | c1ccc(SC[C]2CN2)cc1 + hydrogen atom ([H]) | 102.0 |
| N-H | c1ccc(SCC2C[N]2)cc1 + hydrogen atom ([H]) | 95.0 |
| C-H | [CH](Sc1ccccc1)C1CN1 + hydrogen atom ([H]) | 92.0 |
| C-C | [CH2]Sc1ccccc1 + [CH]1CN1 | 89.6 |
| C-S | phenyl radical ([c]1ccccc1) + [S]CC1CN1 | 87.0 |
| C-S | [S]c1ccccc1 + [CH2]C1CN1 | 64.9 |

**c1ccc(Sc2ccc3nncnc3c2)cc1**

| bond | radicals formed | bond dissociation enthalpy (kcal/mol) |
| --- | --- | --- |
| C-H | [c]1c(Sc2ccccc2)ccc2nncnc12 + hydrogen atom ([H]) | 115.8 |
| C-H | [c]1cc(Sc2ccccc2)cc2ncnnc12 + hydrogen atom ([H]) | 115.1 |
| C-H | [c]1ccccc1Sc1ccc2nncnc2c1 + hydrogen atom ([H]) | 113.9 |
| C-H | [c]1cc2nncnc2cc1Sc1ccccc1 + hydrogen atom ([H]) | 113.7 |
| C-H | [c]1ccc(Sc2ccc3nncnc3c2)cc1 + hydrogen atom ([H]) | 113.1 |
| C-H | [c]1cccc(Sc2ccc3nncnc3c2)c1 + hydrogen atom ([H]) | 113.0 |
| C-H | [c]1nnc2ccc(Sc3ccccc3)cc2n1 + hydrogen atom ([H]) | 110.0 |
| C-S | phenyl radical ([c]1ccccc1) + [S]c1ccc2nncnc2c1 | 84.0 |
| C-S | [S]c1ccccc1 + [c]1ccc2nncnc2c1 | 82.3 |

**c1ccc2c(CC3CCCOC3)nccc2c1**

| bond | radicals formed | bond dissociation enthalpy (kcal/mol) |
| --- | --- | --- |
| C-H | [c]1cnc(CC2CCCOC2)c2ccccc12 + hydrogen atom ([H]) | 113.6 |
| C-H | [c]1cccc2c(CC3CCCOC3)nccc12 + hydrogen atom ([H]) | 113.3 |
| C-H | [c]1ccc2ccnc(CC3CCCOC3)c2c1 + hydrogen atom ([H]) | 112.8 |
| C-H | [c]1ccc2c(CC3CCCOC3)nccc2c1 + hydrogen atom ([H]) | 112.7 |
| C-H | [c]1cccc2ccnc(CC3CCCOC3)c12 + hydrogen atom ([H]) | 112.1 |
| C-H | [c]1cc2ccccc2c(CC2CCCOC2)n1 + hydrogen atom ([H]) | 108.5 |
| C-H | [CH]1COCC(Cc2nccc3ccccc23)C1 + hydrogen atom ([H]) | 100.3 |
| C-H | [CH]1CCOCC1Cc1nccc2ccccc12 + hydrogen atom ([H]) | 99.2 |
| C-C | [c]1nccc2ccccc12 + [CH2]C1CCCOC1 | 98.2 |
| C-H | c1ccc2c(C[C]3CCCOC3)nccc2c1 + hydrogen atom ([H]) | 98.0 |
| C-H | [CH]1CCC(Cc2nccc3ccccc23)CO1 + hydrogen atom ([H]) | 96.1 |
| C-H | [CH]1OCCCC1Cc1nccc2ccccc12 + hydrogen atom ([H]) | 96.1 |
| C-H | [CH](c1nccc2ccccc12)C1CCCOC1 + hydrogen atom ([H]) | 87.6 |
| C-C | [CH2]c1nccc2ccccc12 + [CH]1CCCOC1 | 79.1 |